Computed effects of one substituent (isolated molecules, 298.15 K, ±0.5 kcal/mol):

Bond dissociation enthalpy:

substituent: molecule | product | bond dissociation enthalpy (kcal/mol)
methylsulfonyl: CS(=O)(=O)CNC(=O)c1ccccc1 | CS(=O)(=O)CNC(=O)c1cc[c]cc1 + [H] | 113.0
carboxy: O=C(O)CNC(=O)c1ccccc1 | O=C(O)CNC(=O)c1cc[c]cc1 + [H] | 112.9
methylthio: CSCNC(=O)c1ccccc1 | CSCNC(=O)c1cc[c]cc1 + [H] | 112.9
amino: NCNC(=O)c1ccccc1 | NCNC(=O)c1cc[c]cc1 + [H] | 112.9
cyano: N#CCNC(=O)c1ccccc1 | N#CCNC(=O)c1cc[c]cc1 + [H] | 113.0
nitro: O=C(NC[N+](=O)[O-])c1ccccc1 | O=C(NC[N+](=O)[O-])c1cc[c]cc1 + [H] | 113.0
hydroxy: O=C(NCO)c1ccccc1 | O=C(NCO)c1cc[c]cc1 + [H] | 112.9
acetamido: CC(=O)NCNC(=O)c1ccccc1 | CC(=O)NCNC(=O)c1cc[c]cc1 + [H] | 112.9
carbamoyl: NC(=O)CNC(=O)c1ccccc1 | NC(=O)CNC(=O)c1cc[c]cc1 + [H] | 113.0
phenyl: O=C(NCc1ccccc1)c1ccccc1 | O=C(NCc1ccccc1)c1cc[c]cc1 + [H] | 112.8
H: CNC(=O)c1ccccc1 | CNC(=O)c1cc[c]cc1 + [H] | 112.9
bromo: O=C(NCBr)c1ccccc1 | O=C(NCBr)c1cc[c]cc1 + [H] | 113.0

chloro: Fc1c[nH]c2cc(Cl)ccc12 | Fc1c[nH]c2cc(Cl)c[c]c12 + [H] | 114.2
trifluoromethyl: Fc1c[nH]c2cc(C(F)(F)F)ccc12 | Fc1c[nH]c2cc(C(F)(F)F)c[c]c12 + [H] | 114.6
ethynyl: C#Cc1ccc2c(F)c[nH]c2c1 | C#Cc1c[c]c2c(F)c[nH]c2c1 + [H] | 114.2
acetoxy: CC(=O)Oc1ccc2c(F)c[nH]c2c1 | CC(=O)Oc1c[c]c2c(F)c[nH]c2c1 + [H] | 114.3
methoxycarbonyl: COC(=O)c1ccc2c(F)c[nH]c2c1 | COC(=O)c1c[c]c2c(F)c[nH]c2c1 + [H] | 114.2
carbamoyl: NC(=O)c1ccc2c(F)c[nH]c2c1 | NC(=O)c1c[c]c2c(F)c[nH]c2c1 + [H] | 114.2
ethyl: CCc1ccc2c(F)c[nH]c2c1 | CCc1c[c]c2c(F)c[nH]c2c1 + [H] | 113.8
methyl: Cc1ccc2c(F)c[nH]c2c1 | Cc1c[c]c2c(F)c[nH]c2c1 + [H] | 113.8
mercapto: Fc1c[nH]c2cc(S)ccc12 | Fc1c[nH]c2cc(S)c[c]c12 + [H] | 113.9
benzyl: Fc1c[nH]c2cc(Cc3ccccc3)ccc12 | Fc1c[nH]c2cc(Cc3ccccc3)c[c]c12 + [H] | 113.8
cyclopropyl: Fc1c[nH]c2cc(C3CC3)ccc12 | Fc1c[nH]c2cc(C3CC3)c[c]c12 + [H] | 113.8
isopropyl: CC(C)c1ccc2c(F)c[nH]c2c1 | CC(C)c1c[c]c2c(F)c[nH]c2c1 + [H] | 113.7

Proton affinity:

substituent: molecule | product | proton affinity (kcal/mol)
carbamoyl: CSc1ccc(C(N)=O)nc1 | CSc1ccc(C(N)=O)[nH+]c1 | 222.7
trifluoromethyl: CSc1ccc(C(F)(F)F)nc1 | CSc1ccc(C(F)(F)F)[nH+]c1 | 215.2
benzyl: CSc1ccc(Cc2ccccc2)nc1 | CSc1ccc(Cc2ccccc2)[nH+]c1 | 233.7
isopropyl: CSc1ccc(C(C)C)nc1 | CSc1ccc(C(C)C)[nH+]c1 | 230.2
H: 3-methylthiopyridine (CSc1cccnc1) | CSc1ccc[nH+]c1 | 225.0
ethyl: CCc1ccc(SC)cn1 | CCc1ccc(SC)c[nH+]1 | 229.2
tert-butyl: CSc1ccc(C(C)(C)C)nc1 | CSc1ccc(C(C)(C)C)[nH+]c1 | 231.6
chloro: CSc1ccc(Cl)nc1 | CSc1ccc(Cl)[nH+]c1 | 218.3
cyclopropyl: CSc1ccc(C2CC2)nc1 | CSc1ccc(C2CC2)[nH+]c1 | 228.6
vinyl: C=Cc1ccc(SC)cn1 | C=Cc1ccc(SC)c[nH+]1 | 227.5
bromo: CSc1ccc(Br)nc1 | CSc1ccc(Br)[nH+]c1 | 219.1
hydroxymethyl: CSc1ccc(CO)nc1 | CSc1ccc(CO)[nH+]c1 | 229.7